Conformers (calculated, isolated molecules, atoms numbered as in the SMILES, hydrogens last, machine-learned potential, ±0.1 kcal/mol)

CC(=O)CNC(=S)NC1CCC1:

conformer: shape | energy above the lowest (kcal/mol)
- 1: C1-C2-C4-N5 -179°; C2-C4-N5-C6 173°; C4-N5-C6-S7 2°; N5-C6-N8-C9 -2°; C6-N8-C9-C10 73° | 0.00
- 2: C1-C2-C4-N5 -179°; C2-C4-N5-C6 -177°; C4-N5-C6-S7 -1°; N5-C6-N8-C9 174°; C6-N8-C9-C10 175° | 0.83
- 3: C1-C2-C4-N5 -179°; C2-C4-N5-C6 179°; C4-N5-C6-S7 0°; N5-C6-N8-C9 4°; C6-N8-C9-C10 -174° | 1.29
- 4: C1-C2-C4-N5 -162°; C2-C4-N5-C6 86°; C4-N5-C6-S7 14°; N5-C6-N8-C9 5°; C6-N8-C9-C10 73° | 1.76

O=[N+]([O-])c1nnn(/C(CCCc2ccon2)=N/c2nnco2)n1:

- 1: O1-N2-C4-N5 0°; N6-N7-C8-C9 8°; N7-C8-C9-C10 93°; C8-C9-C10-C11 -57°; C9-C10-C11-C12 73° | 0.00
- 2: O1-N2-C4-N5 -6°; N6-N7-C8-C9 -154°; N7-C8-C9-C10 101°; C8-C9-C10-C11 -51°; C9-C10-C11-C12 -55° | 0.61
- 3: O1-N2-C4-N5 0°; N6-N7-C8-C9 17°; N7-C8-C9-C10 63°; C8-C9-C10-C11 54°; C9-C10-C11-C12 54° | 0.61
- 4: O1-N2-C4-N5 -172°; N6-N7-C8-C9 161°; N7-C8-C9-C10 -62°; C8-C9-C10-C11 -54°; C9-C10-C11-C12 -54° | 0.71
- 5: O1-N2-C4-N5 -2°; N6-N7-C8-C9 1°; N7-C8-C9-C10 83°; C8-C9-C10-C11 179°; C9-C10-C11-C12 62° | 1.59

O=[N+]([O-])c1nnn(/C(CCCc2ccon2)=N\c2nnco2)n1:

- 1: O1-N2-C4-N5 179°; N6-N7-C8-C9 -16°; N7-C8-C9-C10 -68°; C8-C9-C10-C11 -50°; C9-C10-C11-C12 80° | 0.00
- 2: O1-N2-C4-N5 -8°; N6-N7-C8-C9 6°; N7-C8-C9-C10 146°; C8-C9-C10-C11 -80°; C9-C10-C11-C12 60° | 1.11
- 3: O1-N2-C4-N5 180°; N6-N7-C8-C9 20°; N7-C8-C9-C10 147°; C8-C9-C10-C11 -82°; C9-C10-C11-C12 58° | 1.20
- 4: O1-N2-C4-N5 176°; N6-N7-C8-C9 -145°; N7-C8-C9-C10 107°; C8-C9-C10-C11 -57°; C9-C10-C11-C12 -52° | 1.37
- 5: O1-N2-C4-N5 -1°; N6-N7-C8-C9 -33°; N7-C8-C9-C10 -112°; C8-C9-C10-C11 57°; C9-C10-C11-C12 56° | 1.53

N#Cc1ccc([C@@H]2O[C@@H]2c2cccs2)cc1:

- 1: C5-C6-C7-O8 168°; O8-C9-C10-C11 0° | 0.00
- 2: C5-C6-C7-O8 162°; O8-C9-C10-C11 165° | 0.08
- 3: C5-C6-C7-O8 -12°; O8-C9-C10-C11 177° | 0.13

C[Si](C)(C)[C@@](N)(O)CCN:

- 1: C1-Si2-C5-N6 180°; Si2-C5-N6-H20 -63°; Si2-C5-O7-H22 163°; Si2-C5-C8-C9 169°; C5-C8-C9-N10 43°; hydrogen bond O7-H···N10 1.98 Å | 0.00
- 2: C1-Si2-C5-N6 45°; Si2-C5-N6-H20 -176°; Si2-C5-O7-H22 167°; Si2-C5-C8-C9 60°; C5-C8-C9-N10 68°; hydrogen bond N10-H···N6 2.27 Å | 0.62
- 3: C1-Si2-C5-N6 171°; Si2-C5-N6-H20 42°; Si2-C5-O7-H22 -162°; Si2-C5-C8-C9 58°; C5-C8-C9-N10 63°; hydrogen bond N6-H···N10 2.16 Å | 0.94
- 4: C1-Si2-C5-N6 171°; Si2-C5-N6-H20 173°; Si2-C5-O7-H22 -70°; Si2-C5-C8-C9 55°; C5-C8-C9-N10 61° | 1.85
- 5: C1-Si2-C5-N6 43°; Si2-C5-N6-H20 60°; Si2-C5-O7-H22 165°; Si2-C5-C8-C9 62°; C5-C8-C9-N10 174° | 1.95

CS[C@@H](C=O)/C=C/c1ccc(N)cc1:

- 1: C1-S2-C3-C4 67°; S2-C3-C4-O5 -102°; S2-C3-C6-C7 120°; C6-C7-C8-C9 177°; C10-C11-N12-H24 27° | 0.00
- 2: C1-S2-C3-C4 -71°; S2-C3-C4-O5 102°; S2-C3-C6-C7 99°; C6-C7-C8-C9 176°; C10-C11-N12-H24 -156° | 0.12
- 3: C1-S2-C3-C4 -72°; S2-C3-C4-O5 102°; S2-C3-C6-C7 93°; C6-C7-C8-C9 -10°; C10-C11-N12-H24 158° | 0.17
- 4: C1-S2-C3-C4 -70°; S2-C3-C4-O5 99°; S2-C3-C6-C7 -107°; C6-C7-C8-C9 170°; C10-C11-N12-H24 156° | 0.61
- 5: C1-S2-C3-C4 71°; S2-C3-C4-O5 -106°; S2-C3-C6-C7 -6°; C6-C7-C8-C9 15°; C10-C11-N12-H24 -26° | 0.65